# Geometry and vibrations (computed, isolated molecules, Å, at the energy minimum)

## CC/C=C\OCC(N)=O, C6H11NO2

20
C6H11NO2
H 1.9474 -1.6626 -2.9101
H 0.0340 -2.1881 -1.1025
H -0.2846 -1.5846 1.1963
H 2.3587 0.0141 -3.2679
H -3.1927 1.5269 0.9987
H -1.6858 1.1388 0.2143
C 2.0387 -0.6656 -2.4796
H 0.8218 0.7810 -1.4425
O 0.3111 0.3934 0.9571
C 0.7123 -0.2141 -1.8720
H -0.0368 -0.1433 -2.6645
C 0.2288 -1.1620 -0.8194
H 2.8174 -0.6997 -1.7193
O -2.2727 1.1472 3.3170
C 0.0535 -0.8593 0.4655
N -2.2255 1.2665 1.0495
C -1.6796 1.0356 2.2623
H -0.0928 -0.2278 2.8995
C -0.2109 0.6390 2.2482
H 0.3576 1.4648 2.6696

Harmonic vibrations (cm^-1): 21, 37, 51, 77, 172, 247, 255, 281, 298, 368, 478, 512, 525, 556, 667, 688, 759, 810, 870, 883, 935, 978, 1045, 1053, 1096, 1098, 1152, 1175, 1259, 1306, 1315, 1350, 1369, 1400, 1413, 1435, 1484, 1496, 1506, 1514, 1614, 1723, 1775, 3032, 3039, 3064, 3091, 3118, 3123, 3132, 3160, 3187, 3605, 3746
Zero-point energy: 445 kJ/mol
Entropy at 298.15 K (vibrations below 60 cm^-1 counted as 60): 426.6 J/(mol K)
Rotational constants (GHz): 4.638, 0.669, 0.639

## CC/C=C/OCC1CC1, C8H14O

23
C8H14O
C -2.0900 2.3639 0.2054
O -0.6814 -1.1393 0.2755
H -2.0177 4.3457 1.0940
C 0.4403 -1.0305 -0.5871
H -2.5132 2.7443 -0.7274
C 2.5746 -2.4062 -0.9688
C 2.0660 -2.7682 0.3987
C 1.1018 -2.3648 -0.6755
H 3.0886 -1.4625 -1.0780
H 2.0914 -3.8055 0.6925
H -0.9676 3.1593 1.8769
H -0.3424 1.3786 -0.7303
H -2.9313 2.0278 0.8143
H 2.9406 -3.1971 -1.6042
H 2.2330 -2.0625 1.1989
H 0.4953 -3.1476 -1.1082
C -1.1936 1.1989 -0.0866
C -1.4113 -0.0088 0.4408
C -1.3569 3.4975 0.9175
H -2.2560 -0.1955 1.0910
H 0.1049 -0.6891 -1.5714
H 1.1393 -0.2863 -0.1893
H -0.5142 3.8477 0.3212

Harmonic vibrations (cm^-1): 49, 62, 100, 120, 147, 211, 245, 309, 331, 397, 419, 454, 639, 781, 783, 814, 829, 856, 928, 932, 950, 965, 1010, 1048, 1051, 1058, 1079, 1096, 1136, 1162, 1202, 1207, 1226, 1232, 1290, 1292, 1316, 1357, 1377, 1386, 1412, 1454, 1476, 1492, 1505, 1513, 1516, 1524, 1707, 2997, 3027, 3035, 3043, 3069, 3111, 3118, 3146, 3151, 3178, 3180, 3187, 3233, 3246
Zero-point energy: 539 kJ/mol
Entropy at 298.15 K (vibrations below 60 cm^-1 counted as 60): 419.4 J/(mol K)
Rotational constants (GHz): 4.623, 0.568, 0.545

## CC/C=C/OCCc1ccccc1, C12H16O

29
C12H16O
C -0.5515 -0.4084 0.4931
H 0.5286 -0.4338 0.3179
H 1.8614 -3.8832 -2.2369
H 1.0023 5.3443 1.5669
C 0.6252 4.3329 1.6205
H -1.2807 -3.4962 -0.3471
C 1.4303 3.3120 2.1131
H 1.5707 1.2210 2.5729
H -1.0182 0.1144 -0.3476
C -0.1107 -3.1721 -2.7776
O -1.0568 -1.7280 0.5813
H 2.4362 3.5274 2.4451
H -0.6186 -4.1017 -2.5141
C -0.6690 4.0459 1.2009
H -2.1630 2.5262 0.9520
H -0.6049 -2.7903 -3.6741
C 1.3539 -3.4559 -3.1007
H 0.1494 -1.1985 -1.8084
C -0.2656 -2.1870 -1.6590
H 1.4468 -4.1520 -3.9336
C -0.3548 1.7126 1.7677
C -1.1526 2.7445 1.2745
C -0.8651 -2.5107 -0.5107
H -1.3030 4.8348 0.8213
H -1.9416 0.2840 1.9557
H -0.4024 -0.2556 2.6162
H 1.8744 -2.5369 -3.3713
C 0.9421 2.0120 2.1837
C -0.8631 0.2981 1.7981

Harmonic vibrations (cm^-1): 19, 39, 54, 72, 105, 137, 167, 223, 268, 281, 322, 347, 375, 410, 435, 507, 590, 629, 650, 712, 766, 783, 806, 829, 834, 860, 926, 931, 962, 988, 1003, 1005, 1020, 1045, 1050, 1051, 1095, 1098, 1112, 1162, 1173, 1199, 1225, 1225, 1237, 1290, 1312, 1315, 1323, 1336, 1358, 1363, 1386, 1413, 1422, 1488, 1491, 1500, 1505, 1513, 1525, 1534, 1633, 1656, 1708, 3006, 3027, 3035, 3049, 3057, 3068, 3110, 3111, 3118, 3169, 3170, 3178, 3186, 3188, 3196, 3207
Zero-point energy: 662 kJ/mol
Entropy at 298.15 K (vibrations below 60 cm^-1 counted as 60): 482.3 J/(mol K)
Rotational constants (GHz): 1.689, 0.274, 0.260